# Torsional energies of C=C(C)C=C=CF (calculated, gas phase, the rest relaxed at each angle, atoms numbered as in the SMILES, hydrogens last, from a machine-learned potential, ±0.4 kJ/mol)

C1-C2-C4-C5 angle (degrees): torsional energy (kJ/mol)
-150: 7.0
-120: 21.9
-90: 26.3
-60: 18.8
-30: 14.2
0: 13.7
30: 14.2
60: 18.8
90: 26.3
120: 21.9
150: 7.0
180: 0.0